Geometry (computed, isolated molecules, Å, at the energy minimum)

14
C2H2BF2N3O4
O -0.30 1.95 -1.44
N -1.03 0.07 2.50
H 1.83 2.11 -0.21
C -0.12 -1.13 1.03
H -1.13 1.64 -1.83
F 0.80 -1.08 -2.23
N -0.76 0.06 1.27
O 1.63 1.18 -0.32
O -0.58 -1.10 3.06
C 0.08 -0.59 -1.22
N 0.01 -1.86 2.09
O 0.32 -1.50 -0.17
F -1.22 -0.71 -1.57
B 0.47 0.96 -0.95
SMILES: OB(O)C(F)(F)Oc1nnon1

20
C5H2BF6N3O2S
S 1.07 -0.36 -1.37
F -0.89 -1.91 -2.12
N -0.92 -0.24 0.33
O -1.44 1.69 -1.75
F 1.05 0.25 3.70
H -3.07 -1.04 -1.90
F 3.18 -0.89 2.26
C 0.44 0.09 2.54
C -0.52 -0.61 -2.25
F -0.18 -0.44 -3.56
F 3.26 -0.06 0.27
C 0.43 -0.19 0.24
C 2.70 0.07 1.47
B -1.73 0.37 -1.83
C 1.19 -0.02 1.39
F 3.07 1.24 1.97
H -2.23 2.22 -1.60
O -3.01 -0.09 -1.84
N -0.87 0.04 2.60
N -1.54 -0.12 1.47
SMILES: OB(O)C(F)(F)Sc1nnnc(F)c1C(F)(F)F

18
C4H4BF4N3O2
N -0.57 -1.68 0.26
C -1.01 -0.12 1.55
N -0.40 0.48 0.50
O 2.58 0.62 -2.72
B 1.60 0.76 -1.80
F -0.49 1.28 3.34
F -0.48 -0.24 -2.57
H 0.82 1.84 -0.40
H -1.96 -0.07 3.47
C -1.51 0.61 2.75
F 1.06 -1.65 -1.94
F -2.43 1.53 2.38
O 1.52 1.88 -1.06
H 2.56 -0.22 -3.18
C -0.14 -0.54 -0.30
H -0.50 -2.62 -0.10
C 0.50 -0.43 -1.64
N -1.13 -1.43 1.45
SMILES: OB(O)C(F)(F)c1nc(C(F)F)n[nH]1